A distorted molecule: computed positions (Å) and forces (eV/Å, ±0.009); atoms in the order of the SMILES, hydrogens last

FC(F)c1ccc(-c2cccs2)[nH]1

Energy above the relaxed shape: 0.392 eV

20
positions, forces
F -0.981 -3.820 0.934 0.327 -0.011 0.437
C -0.392 -3.004 1.886 -1.270 1.375 -1.461
F 0.892 -3.354 1.948 0.753 -0.303 0.081
C -0.570 -1.574 1.451 0.820 -0.525 -0.325
C -1.247 -0.509 2.037 0.923 -2.181 -0.054
C -1.015 0.573 1.219 -1.333 2.702 -0.142
C -0.267 0.188 0.135 0.510 0.238 0.045
C 0.241 0.956 -0.951 0.688 1.466 -1.271
C 0.564 2.309 -1.016 -0.235 -0.360 0.086
C 1.040 2.762 -2.268 -0.636 -3.470 -0.381
C 1.082 1.686 -3.170 0.889 2.099 -0.585
S 0.565 0.251 -2.494 -0.400 -0.862 0.309
N 0.056 -1.121 0.278 -0.556 -1.354 1.128
H -0.886 -3.162 2.818 -0.195 -0.379 0.710
H -1.785 -0.583 2.958 -0.208 0.160 0.158
H -1.487 1.570 1.379 0.700 -0.939 -0.388
H 0.470 2.963 -0.181 -0.101 0.231 0.555
H 1.366 3.714 -2.505 0.452 1.649 -0.299
H 1.479 1.742 -4.201 -0.440 -0.232 0.839
H 0.682 -1.689 -0.310 -0.686 0.697 0.559

Bond to hydrogen, length, relaxed length, force on H away from its neighbour:
C2–H14 1.067 1.087 0.767
C5–H15 1.069 1.077 0.230
C6–H16 1.115 1.076 -1.192
C9–H17 1.065 1.079 0.586
C10–H18 1.034 1.079 1.730
C11–H19 1.106 1.077 -0.952
N13–H20 1.030 1.005 -1.121